Enthalpies of homolysis (computed, gas phase, 298.15 K, ±0.5 kcal/mol)

COCCNC(C)=O

bond	radicals formed	enthalpy of homolysis (kcal/mol)
N-H	COCC[N]C(C)=O + [H]	107.7
C-H	[CH2]C(=O)NCCOC + [H]	98.5
C-N	[CH2]COC + CC([NH])=O	97.5
C-N	COCC[NH] + C[C]=O	97.5
C-H	[CH2]OCCNC(C)=O + [H]	96.4
C-H	CO[CH]CNC(C)=O + [H]	96.1
C-H	COC[CH]NC(C)=O + [H]	93.6
C-C	COCCN[C]=O + [CH3]	88.3
C-O	C[O] + [CH2]CNC(C)=O	87.6
C-O	[CH3] + CC(=O)NCC[O]	83.8
C-C	[CH2]OC + [CH2]NC(C)=O	81.6

Fc1cc(Br)ccn1

bond	radicals formed	enthalpy of homolysis (kcal/mol)
C-F	[F] + Brc1c[c]ncc1	125.8
C-H	Fc1[c]c(Br)ccn1 + [H]	116.3
C-H	Fc1cc(Br)[c]cn1 + [H]	116.1
C-H	Fc1cc(Br)c[c]n1 + [H]	108.9
C-Br	Fc1c[c]ccn1 + [Br]	81.2

NNC(N)=O

bond	radicals formed	enthalpy of homolysis (kcal/mol)
N-H	[NH]C(=O)NN + [H]	108.1
C-N	NN[C]=O + [NH2]	97.1
N-H	[NH]NC(N)=O + [H]	81.6
N-H	N[N]C(N)=O + [H]	78.5
C-N	[NH]N + N[C]=O	77.9
N-N	[NH2] + [NH]C(N)=O	72.7

N#CN1CC(O)CC1=O

bond	radicals formed	enthalpy of homolysis (kcal/mol)
C-N	[C]#N + O=C1CC(O)C[N]1	116.3
O-H	N#CN1CC([O])CC1=O + [H]	107.3
C-H	N#CN1CC(O)[CH]C1=O + [H]	96.9
C-H	N#CN1[CH]C(O)CC1=O + [H]	95.6
C-H	N#CN1C[C](O)CC1=O + [H]	95.3
C-O	N#CN1C[CH]CC1=O + [OH]	93.5

O=NOCc1cccs1

bond	radicals formed	enthalpy of homolysis (kcal/mol)
C-H	O=NOCc1cc[c]s1 + [H]	117.7
C-H	O=NOCc1[c]ccs1 + [H]	115.7
C-H	O=NOCc1c[c]cs1 + [H]	115.7
C-C	[CH2]ON=O + [c]1cccs1	104.6
C-H	O=NO[CH]c1cccs1 + [H]	83.4
C-O	[O]N=O + [CH2]c1cccs1	43.8
N-O	[N]=O + [O]Cc1cccs1	42.0

CSSCC#N

bond	radicals formed	enthalpy of homolysis (kcal/mol)
C-C	[CH2]SSC + [C]#N	112.7
C-H	[CH2]SSCC#N + [H]	96.7
C-H	CSS[CH]C#N + [H]	88.4
S-S	C[S] + N#CC[S]	66.9
C-S	[CH3] + N#CCS[S]	61.6
C-S	CS[S] + [CH2]C#N	49.9

CC(C(=O)O)C(F)F

bond	radicals formed	enthalpy of homolysis (kcal/mol)
C-F	CC([CH]F)C(=O)O + [F]	121.2
O-H	CC(C([O])=O)C(F)F + [H]	110.8
C-O	CC([C]=O)C(F)F + [OH]	109.6
C-H	[CH2]C(C(=O)O)C(F)F + [H]	103.2
C-H	CC([C](F)F)C(=O)O + [H]	102.7
C-H	C[C](C(=O)O)C(F)F + [H]	93.3
C-C	C[CH]C(F)F + O=[C]O	90.8
C-C	[CH3] + O=C(O)[CH]C(F)F	87.5
C-C	C[CH]C(=O)O + F[CH]F	86.3